# Conformers of C[C@H](c1nnc[nH]1)[C@@H]1[C@H]2CC[C@H]([N+](=O)[O-])[C@H](N)[C@@H]2CCN1CN (computed, gas phase, atoms numbered as in the SMILES, hydrogens last, ±0.4 kJ/mol)

conformer	shape	relative energy (kJ/mol)
1	C1-C2-C3-N4 23°; C1-C2-C8-C9 -122°; C11-C12-N13-O14 -135°; C12-C16-N17-H38 -172°; C20-N21-C22-N23 -73°; C2 on C8 equatorial; C10 on C9 equatorial; C16 on C18 equatorial; C22 on N21 equatorial; C8 on C9 equatorial; N13 on C12 equatorial; N17 on C16 axial; C19 on C18 equatorial; hydrogen bond N7-H···N21 2.20 Å; hydrogen bond N17-H···O14 2.25 Å	0.0
2	C1-C2-C3-N4 -166°; C1-C2-C8-C9 47°; C11-C12-N13-O14 -30°; C12-C16-N17-H38 51°; C20-N21-C22-N23 -141°; C2 on C8 equatorial; C10 on C9 equatorial; C16 on C18 equatorial; C22 on N21 equatorial; C8 on C9 equatorial; N13 on C12 equatorial; N17 on C16 axial; C19 on C18 equatorial	3.5
3	C1-C2-C3-N4 67°; C1-C2-C8-C9 -54°; C11-C12-N13-O14 -35°; C12-C16-N17-H38 162°; C20-N21-C22-N23 -145°; hydrogen bond N7-H···N23 1.98 Å; hydrogen bond N17-H···O14 2.28 Å	7.0
4	C1-C2-C3-N4 -2°; C1-C2-C8-C9 46°; C11-C12-N13-O14 -16°; C12-C16-N17-H38 -49°; C20-N21-C22-N23 -142°; C2 on C8 equatorial; C10 on C9 equatorial; C16 on C18 equatorial; C22 on N21 equatorial; C8 on C9 equatorial; N13 on C12 equatorial; N17 on C16 axial; C19 on C18 equatorial	8.4
5	C1-C2-C3-N4 -103°; C1-C2-C8-C9 -17°; C11-C12-N13-O14 155°; C12-C16-N17-H38 54°; C20-N21-C22-N23 67°; C2 on C8 equatorial; C10 on C9 equatorial; C16 on C18 equatorial; C22 on N21 equatorial; C8 on C9 equatorial; N13 on C12 equatorial; N17 on C16 axial; C19 on C18 equatorial; hydrogen bond N23-H···N4 2.29 Å	15.7